Interaction energies of N[C@@H]1CCO1 and C (methane), C···C, computed (isolated molecules, molecules kept rigid in the shapes that they have in contact, zero with the same shapes far apart, ±0.004 eV)

| distance (Å) | interaction energy (eV) |
| --- | --- |
| 3.32 | -0.024 |
| 3.52 | -0.063 |
| 3.72 | -0.071 |
| 3.92 | -0.066 |
| 4.12 | -0.057 |
| 4.42 | -0.042 |
| 4.72 | -0.030 |
| 5.22 | -0.016 |
| 5.72 | -0.009 |
| 6.72 | -0.004 |
| 7.72 | -0.002 |
| 9.72 | 0.000 |